# Enthalpies of isomers (computed, gas phase, 298.15 K)

## C4H8BrNO (±0.7 kJ/mol)

isomer,ΔH relative to the lowest isomer listed (kJ/mol)
CCC/C(Br)=N/O,0
CCC/C(Br)=N\O,11

## C7H15F2N3O (±1 kJ/mol)

isomer,ΔH relative to the lowest isomer listed (kJ/mol)
C[C@@H]([C@H](NN)C(F)F)N1CCCO1,0
C[C@@H]([C@@H](NN)C(F)F)N1CCCO1,2

## C4H6F3NO (±1.7 kJ/mol)

isomer,ΔH relative to the lowest isomer listed (kJ/mol)
CCC(=N)OC(F)(F)F,0
C/C=N/COC(F)(F)F,40

## C15H13NO (±3 kJ/mol)

isomer,ΔH relative to the lowest isomer listed (kJ/mol)
Cc1ccc(CC(=C=O)c2ccncc2)cc1,0
N#Cc1ccc([C@@H]2CC[C@H]2c2ccco2)cc1,61
C=C(/C=C/Oc1ccccc1)c1ccncc1,69
COc1ccc(C#CCc2ccncc2)cc1,129
COc1ccc(CC#Cc2ccncc2)cc1,134
Nc1ccc(C2=C[C@@H]2Oc2ccccc2)cc1,150
Nc1ccc(CC#COc2ccccc2)cc1,154
C=C(C#CC)CO/C=C\c1ccc(C#N)cc1,224
C=C(CO/C=C\C#CC)c1ccc(C#N)cc1,230
C#CCC(=C)CO/C=C\c1ccc(C#N)cc1,247
C#CC/C=C\OCC(=C)c1ccc(C#N)cc1,257
C#C[C@@H](C=C)OC/C=C/c1ccc(C#N)cc1,279